Tautomeric equilibria, computed (gas phase, 298.15 K, ±0.02 eV):

tautomer A,tautomer B,ΔH (A to B) (eV),ΔG (A to B) (eV)
COCNS(=O)(=O)CC(C)=O,C=C(O)CS(=O)(=O)NCOC,0.490,0.501
COCNS(=O)(=O)CC(C)=O,COCNS(=O)(=O)C=C(C)O,0.201,0.213
NC(=O)c1cscc1C=O,N=C(O)c1cscc1C=O,0.535,0.550
CC(=O)OCCc1cccc(C(N)=O)c1,C=C(O)OCCc1cccc(C(=N)O)c1,1.705,1.705
CC(=O)OCCc1cccc(C(N)=O)c1,CC(=O)OCCc1cccc(C(=N)O)c1,0.562,0.562
CC(=O)OCCc1cccc(C(N)=O)c1,C=C(O)OCCc1cccc(C(N)=O)c1,1.212,1.199
CCCC(=O)B(O)O,CCC=C(O)B(O)O,0.171,0.178